Calculated electron affinities of radicals (isolated molecules, 298.15 K, ±0.02 eV):

| radical | anion | electron affinity (eV) |
| --- | --- | --- |
| O=C(O)N1CCC([S])CC1 | O=C(O)N1CCC([S-])CC1 | 2.474 |
| [O]C(=O)N1CCC(S)CC1 | O=C([O-])N1CCC(S)CC1 | 3.504 |